# Electron affinities of radicals, calculated (isolated molecules, 298.15 K, machine-learned potential, ±2 kJ/mol)

| radical | anion | electron affinity (kJ/mol) |
| --- | --- | --- |
| [NH]C(=O)CC(=O)C(O)CO | [NH-]C(=O)CC(=O)C(O)CO | 368 |
| NC(=O)[CH]C(=O)C(O)CO | NC(=O)[CH-]C(=O)C(O)CO | 315 |
| NC(=O)CC(=O)[C](O)CO | NC(=O)CC(=O)[C-](O)CO | 223 |
| NC(=O)CC(=O)C([O])CO | NC(=O)CC(=O)C([O-])CO | 291 |